## Calculated reaction thermochemistry (gas phase, 298.15 K, ±0.5 kcal/mol)

reaction                                             type                                           ΔH (kcal/mol)  ΔG (kcal/mol)
CC(F)[Si](C)(C)C + ClCl → CC(F)(Cl)[Si](C)(C)C + Cl  chlorination of a saturated carbon             -34.1          -33.2
CC(F)[Si](C)(C)C + ClCl → C[Si](C)(C)C(F)CCl + Cl    chlorination of a saturated carbon             -27.4          -27.0
CC(F)[Si](C)(C)C + C → CC + C[Si](C)(C)CF            exchange of groups with methane                6.1            5.0
C=CC(=C)CCO + O → C=CC(CO)CCO                        addition of water to the C=C bond              -3.9           7.3
C=CC(=C)CCO + BrBr → C=C(CCO)C(Br)CBr                addition of bromine to the C=C bond            -25.8          -14.4
C=CC(=C)CCO + [H][H] → C=C(CC)CCO                    hydrogenation of the C=C bond                  -27.1          -18.7
C=CC(=C)CCO + Cl → C=C(CCO)C(C)Cl                    addition of hydrogen chloride to the C=C bond  -13.0          -2.2
C=CC(=C)CCO + C=CC=C → C=CC1(CCO)CC=CCC1             Diels-Alder reaction with 1,3-butadiene        -34.4          -19.0
C=CC(=C)CCO + ClCl → C=CC(=C)C(Cl)CO + Cl            chlorination of a saturated carbon             -28.0          -27.4
C=CC(=C)CCO + C=C → OCCC1=CCCCC1                     Diels-Alder reaction with ethylene             -41.0          -27.4
C=CC(=C)CCO + C → C=C + C=C(C)CCO                    exchange of groups with methane                7.7            6.2
OCC(O)CCCl → O=CC(O)CCCl + [H][H]                    loss of hydrogen from the alcohol              17.9           9.4
OCC(O)CCCl + ClCl → OC(Cl)C(O)CCCl + Cl              chlorination of a saturated carbon             -34.6          -33.3
OCC(O)CCCl → O=C(CO)CCCl + [H][H]                    loss of hydrogen from the alcohol              15.0           6.4
OCC(O)CCCl → OC=CCCCl + O                            loss of water                                  8.3            -2.5
OCC(O)CCCl + ClCl → OCC(O)C(Cl)CCl + Cl              chlorination of a saturated carbon             -29.2          -27.8
OCC(O)CCCl + O → OCCC(O)CO + Cl                      exchange of chlorine for hydroxyl              5.0            6.7
OCC(O)CCCl → C=CC(O)CO + Cl                          loss of hydrogen chloride                      15.8           5.3
OCC(O)CCCl + C → CCC(O)CO + CCl                      exchange of groups with methane                5.0            3.8